**Enthalpies of homolysis (computed, isolated molecules, 298.15 K, machine-learned potential, ±0.6 kcal/mol)**

COC(=O)C1CC(=O)N(C(C)C)C1:

{"bond": "C-O", "radicals_formed": "methyl radical, [CH3] + CC(C)N1CC(C([O])=O)CC1=O", "enthalpy_of_homolysis_kcal_per_mol": 88.0}
{"bond": "C-O", "radicals_formed": "methoxy radical, C[O] + CC(C)N1CC([C]=O)CC1=O", "enthalpy_of_homolysis_kcal_per_mol": 100.9}
{"bond": "C-C", "radicals_formed": "CO[C]=O + CC(C)N1C[CH]CC1=O", "enthalpy_of_homolysis_kcal_per_mol": 90.9}
{"bond": "C-N", "radicals_formed": "COC(=O)C1C[N]C(=O)C1 + isopropyl radical, C[CH]C", "enthalpy_of_homolysis_kcal_per_mol": 94.2}
{"bond": "C-C", "radicals_formed": "C[CH]N1CC(C(=O)OC)CC1=O + methyl radical, [CH3]", "enthalpy_of_homolysis_kcal_per_mol": 83.2}
{"bond": "C-H", "radicals_formed": "[CH2]OC(=O)C1CC(=O)N(C(C)C)C1 + hydrogen atom, [H]", "enthalpy_of_homolysis_kcal_per_mol": 99.7}
{"bond": "C-H", "radicals_formed": "COC(=O)[C]1CC(=O)N(C(C)C)C1 + hydrogen atom, [H]", "enthalpy_of_homolysis_kcal_per_mol": 90.2}
{"bond": "C-H", "radicals_formed": "COC(=O)C1[CH]C(=O)N(C(C)C)C1 + hydrogen atom, [H]", "enthalpy_of_homolysis_kcal_per_mol": 95.7}
{"bond": "C-H", "radicals_formed": "COC(=O)C1CC(=O)N([C](C)C)C1 + hydrogen atom, [H]", "enthalpy_of_homolysis_kcal_per_mol": 95.2}
{"bond": "C-H", "radicals_formed": "[CH2]C(C)N1CC(C(=O)OC)CC1=O + hydrogen atom, [H]", "enthalpy_of_homolysis_kcal_per_mol": 101.9}
{"bond": "C-H", "radicals_formed": "COC(=O)C1[CH]N(C(C)C)C(=O)C1 + hydrogen atom, [H]", "enthalpy_of_homolysis_kcal_per_mol": 92.0}

COC(=O)C1CC(=O)N(C2CC2)C1:

{"bond": "C-O", "radicals_formed": "methyl radical, [CH3] + [O]C(=O)C1CC(=O)N(C2CC2)C1", "enthalpy_of_homolysis_kcal_per_mol": 87.8}
{"bond": "C-O", "radicals_formed": "methoxy radical, C[O] + O=[C]C1CC(=O)N(C2CC2)C1", "enthalpy_of_homolysis_kcal_per_mol": 100.6}
{"bond": "C-C", "radicals_formed": "CO[C]=O + O=C1C[CH]CN1C1CC1", "enthalpy_of_homolysis_kcal_per_mol": 91.0}
{"bond": "C-N", "radicals_formed": "COC(=O)C1C[N]C(=O)C1 + [CH]1CC1", "enthalpy_of_homolysis_kcal_per_mol": 102.7}
{"bond": "C-H", "radicals_formed": "[CH2]OC(=O)C1CC(=O)N(C2CC2)C1 + hydrogen atom, [H]", "enthalpy_of_homolysis_kcal_per_mol": 99.7}
{"bond": "C-H", "radicals_formed": "COC(=O)[C]1CC(=O)N(C2CC2)C1 + hydrogen atom, [H]", "enthalpy_of_homolysis_kcal_per_mol": 90.3}
{"bond": "C-H", "radicals_formed": "COC(=O)C1[CH]C(=O)N(C2CC2)C1 + hydrogen atom, [H]", "enthalpy_of_homolysis_kcal_per_mol": 95.5}
{"bond": "C-H", "radicals_formed": "COC(=O)C1CC(=O)N([C]2CC2)C1 + hydrogen atom, [H]", "enthalpy_of_homolysis_kcal_per_mol": 101.3}
{"bond": "C-H", "radicals_formed": "COC(=O)C1CC(=O)N(C2[CH]C2)C1 + hydrogen atom, [H]", "enthalpy_of_homolysis_kcal_per_mol": 109.4}
{"bond": "C-H", "radicals_formed": "COC(=O)C1[CH]N(C2CC2)C(=O)C1 + hydrogen atom, [H]", "enthalpy_of_homolysis_kcal_per_mol": 92.8}

COC(=O)C1CC(=O)N(C=O)C1:

{"bond": "C-O", "radicals_formed": "methyl radical, [CH3] + [O]C(=O)C1CC(=O)N(C=O)C1", "enthalpy_of_homolysis_kcal_per_mol": 89.5}
{"bond": "C-O", "radicals_formed": "methoxy radical, C[O] + O=[C]C1CC(=O)N(C=O)C1", "enthalpy_of_homolysis_kcal_per_mol": 101.7}
{"bond": "C-C", "radicals_formed": "CO[C]=O + O=CN1C[CH]CC1=O", "enthalpy_of_homolysis_kcal_per_mol": 90.4}
{"bond": "C-N", "radicals_formed": "COC(=O)C1C[N]C(=O)C1 + formyl radical, [CH]=O", "enthalpy_of_homolysis_kcal_per_mol": 100.5}
{"bond": "C-H", "radicals_formed": "[CH2]OC(=O)C1CC(=O)N(C=O)C1 + hydrogen atom, [H]", "enthalpy_of_homolysis_kcal_per_mol": 100.1}
{"bond": "C-H", "radicals_formed": "COC(=O)[C]1CC(=O)N(C=O)C1 + hydrogen atom, [H]", "enthalpy_of_homolysis_kcal_per_mol": 90.9}
{"bond": "C-H", "radicals_formed": "COC(=O)C1[CH]C(=O)N(C=O)C1 + hydrogen atom, [H]", "enthalpy_of_homolysis_kcal_per_mol": 95.1}
{"bond": "C-H", "radicals_formed": "COC(=O)C1CC(=O)N([C]=O)C1 + hydrogen atom, [H]", "enthalpy_of_homolysis_kcal_per_mol": 97.4}
{"bond": "C-H", "radicals_formed": "COC(=O)C1[CH]N(C=O)C(=O)C1 + hydrogen atom, [H]", "enthalpy_of_homolysis_kcal_per_mol": 94.6}

COC(=O)C1CC(=O)N(CN)C1:

{"bond": "C-O", "radicals_formed": "methyl radical, [CH3] + NCN1CC(C([O])=O)CC1=O", "enthalpy_of_homolysis_kcal_per_mol": 88.7}
{"bond": "C-O", "radicals_formed": "methoxy radical, C[O] + NCN1CC([C]=O)CC1=O", "enthalpy_of_homolysis_kcal_per_mol": 101.3}
{"bond": "C-C", "radicals_formed": "CO[C]=O + NCN1C[CH]CC1=O", "enthalpy_of_homolysis_kcal_per_mol": 90.9}
{"bond": "C-N", "radicals_formed": "COC(=O)C1C[N]C(=O)C1 + [CH2]N", "enthalpy_of_homolysis_kcal_per_mol": 90.5}
{"bond": "C-N", "radicals_formed": "[CH2]N1CC(C(=O)OC)CC1=O + amino radical, [NH2]", "enthalpy_of_homolysis_kcal_per_mol": 81.5}
{"bond": "C-H", "radicals_formed": "[CH2]OC(=O)C1CC(=O)N(CN)C1 + hydrogen atom, [H]", "enthalpy_of_homolysis_kcal_per_mol": 99.8}
{"bond": "C-H", "radicals_formed": "COC(=O)[C]1CC(=O)N(CN)C1 + hydrogen atom, [H]", "enthalpy_of_homolysis_kcal_per_mol": 90.5}
{"bond": "C-H", "radicals_formed": "COC(=O)C1[CH]C(=O)N(CN)C1 + hydrogen atom, [H]", "enthalpy_of_homolysis_kcal_per_mol": 95.7}
{"bond": "C-H", "radicals_formed": "COC(=O)C1CC(=O)N([CH]N)C1 + hydrogen atom, [H]", "enthalpy_of_homolysis_kcal_per_mol": 92.7}
{"bond": "N-H", "radicals_formed": "COC(=O)C1CC(=O)N(C[NH])C1 + hydrogen atom, [H]", "enthalpy_of_homolysis_kcal_per_mol": 101.5}
{"bond": "C-H", "radicals_formed": "COC(=O)C1[CH]N(CN)C(=O)C1 + hydrogen atom, [H]", "enthalpy_of_homolysis_kcal_per_mol": 92.0}

COC(=O)C1CC(=O)N(CO)C1:

{"bond": "C-O", "radicals_formed": "methyl radical, [CH3] + [O]C(=O)C1CC(=O)N(CO)C1", "enthalpy_of_homolysis_kcal_per_mol": 88.2}
{"bond": "C-O", "radicals_formed": "methoxy radical, C[O] + O=[C]C1CC(=O)N(CO)C1", "enthalpy_of_homolysis_kcal_per_mol": 101.0}
{"bond": "C-C", "radicals_formed": "CO[C]=O + O=C1C[CH]CN1CO", "enthalpy_of_homolysis_kcal_per_mol": 90.9}
{"bond": "C-N", "radicals_formed": "COC(=O)C1C[N]C(=O)C1 + [CH2]O", "enthalpy_of_homolysis_kcal_per_mol": 95.9}
{"bond": "C-O", "radicals_formed": "[CH2]N1CC(C(=O)OC)CC1=O + hydroxyl radical, [OH]", "enthalpy_of_homolysis_kcal_per_mol": 91.3}
{"bond": "C-H", "radicals_formed": "[CH2]OC(=O)C1CC(=O)N(CO)C1 + hydrogen atom, [H]", "enthalpy_of_homolysis_kcal_per_mol": 99.9}
{"bond": "C-H", "radicals_formed": "COC(=O)[C]1CC(=O)N(CO)C1 + hydrogen atom, [H]", "enthalpy_of_homolysis_kcal_per_mol": 90.7}
{"bond": "C-H", "radicals_formed": "COC(=O)C1[CH]C(=O)N(CO)C1 + hydrogen atom, [H]", "enthalpy_of_homolysis_kcal_per_mol": 95.9}
{"bond": "C-H", "radicals_formed": "COC(=O)C1CC(=O)N([CH]O)C1 + hydrogen atom, [H]", "enthalpy_of_homolysis_kcal_per_mol": 91.9}
{"bond": "O-H", "radicals_formed": "COC(=O)C1CC(=O)N(C[O])C1 + hydrogen atom, [H]", "enthalpy_of_homolysis_kcal_per_mol": 107.0}
{"bond": "C-H", "radicals_formed": "COC(=O)C1[CH]N(CO)C(=O)C1 + hydrogen atom, [H]", "enthalpy_of_homolysis_kcal_per_mol": 93.4}

COC(=O)C1CC(=O)N(Cc2ccccc2)C1:

{"bond": "C-O", "radicals_formed": "methyl radical, [CH3] + [O]C(=O)C1CC(=O)N(Cc2ccccc2)C1", "enthalpy_of_homolysis_kcal_per_mol": 88.3}
{"bond": "C-O", "radicals_formed": "methoxy radical, C[O] + O=[C]C1CC(=O)N(Cc2ccccc2)C1", "enthalpy_of_homolysis_kcal_per_mol": 101.2}
{"bond": "C-C", "radicals_formed": "CO[C]=O + O=C1C[CH]CN1Cc1ccccc1", "enthalpy_of_homolysis_kcal_per_mol": 91.1}
{"bond": "C-N", "radicals_formed": "COC(=O)C1C[N]C(=O)C1 + benzyl radical, [CH2]c1ccccc1", "enthalpy_of_homolysis_kcal_per_mol": 83.7}
{"bond": "C-C", "radicals_formed": "[CH2]N1CC(C(=O)OC)CC1=O + phenyl radical, [c]1ccccc1", "enthalpy_of_homolysis_kcal_per_mol": 96.7}
{"bond": "C-H", "radicals_formed": "[CH2]OC(=O)C1CC(=O)N(Cc2ccccc2)C1 + hydrogen atom, [H]", "enthalpy_of_homolysis_kcal_per_mol": 99.9}
{"bond": "C-H", "radicals_formed": "COC(=O)[C]1CC(=O)N(Cc2ccccc2)C1 + hydrogen atom, [H]", "enthalpy_of_homolysis_kcal_per_mol": 90.6}
{"bond": "C-H", "radicals_formed": "COC(=O)C1[CH]C(=O)N(Cc2ccccc2)C1 + hydrogen atom, [H]", "enthalpy_of_homolysis_kcal_per_mol": 96.2}
{"bond": "C-H", "radicals_formed": "COC(=O)C1CC(=O)N([CH]c2ccccc2)C1 + hydrogen atom, [H]", "enthalpy_of_homolysis_kcal_per_mol": 86.5}
{"bond": "C-H", "radicals_formed": "COC(=O)C1CC(=O)N(Cc2[c]cccc2)C1 + hydrogen atom, [H]", "enthalpy_of_homolysis_kcal_per_mol": 112.7}
{"bond": "C-H", "radicals_formed": "COC(=O)C1CC(=O)N(Cc2c[c]ccc2)C1 + hydrogen atom, [H]", "enthalpy_of_homolysis_kcal_per_mol": 112.6}
{"bond": "C-H", "radicals_formed": "COC(=O)C1CC(=O)N(Cc2cc[c]cc2)C1 + hydrogen atom, [H]", "enthalpy_of_homolysis_kcal_per_mol": 112.9}
{"bond": "C-H", "radicals_formed": "COC(=O)C1[CH]N(Cc2ccccc2)C(=O)C1 + hydrogen atom, [H]", "enthalpy_of_homolysis_kcal_per_mol": 92.7}